**Bonds broken and formed, calculated (gas phase, 298.15 K, bond dissociation enthalpies in kcal/mol, ±0.5 kcal/mol)**

COc1nc(C)co1 + ClCl (chlorine) → Cl (hydrogen chloride) + Cc1coc(OCCl)n1; broken H-C in COc1nc(C)co1 99.8, Cl-Cl in ClCl (chlorine) 57.8; formed H-Cl in Cl (hydrogen chloride) 103.0, C-Cl in Cc1coc(OCCl)n1 82.7; ΔH 157.6 - 185.7 = -28.1 kcal/mol